Isomers, calculated (isolated molecules, 298.15 K, from a machine-learned potential, ±0.3 kcal/mol)

**C18H27NO2**

isomer,enthalpy above the lowest of these (kcal/mol)
CN(C)c1ccccc1CC[C@]12CCCO[C@H]1CCCO2,0.2
CN(C)c1ccccc1CC[C@]12CCCO[C@@H]1CCCO2,0.0

**C5H7F2N**

isomer,enthalpy above the lowest of these (kcal/mol)
C/N=C\C=C/C(F)F,7.0
C/N=C\C=C\C(F)F,4.5
C/N=C/C=C\C(F)F,2.5
C/N=C/C=C/C(F)F,0.0

**C9H8N8O2S**

isomer,enthalpy above the lowest of these (kcal/mol)
N#Cn1c(C=O)nnc1[C@H](/C=N\O)CCc1nnns1,1.3
N#Cn1c(C=O)nnc1[C@H](/C=N/O)CCc1nnns1,0.0

**C11H21N2OP**

isomer,enthalpy above the lowest of these (kcal/mol)
CP(C)[C@H]1NCN(C=O)[C@@H]2CCCC[C@@H]12,4.8
CP(C)[C@H]1NCN(C=O)[C@H]2CCCC[C@H]21,4.4
CP(C)[C@H]1NCN(C=O)[C@H]2CCCC[C@@H]21,2.0
CP(C)[C@H]1NCN(C=O)[C@@H]2CCCC[C@H]12,0.0